Heats of reaction, computed (isolated molecules, 298.15 K, from a machine-learned potential, ±0.8 kcal/mol)

reaction: reaction enthalpy (kcal/mol) | Gibbs energy of reaction (kcal/mol) | log10 K
- NCc1c[nH]c2cc(N)ccc12 + O[N+](=O)[O-] → NCc1c[nH]c2cc(N)c([N+](=O)[O-])cc12 + O: -32.7 | -30.9 | 22.6
- NCc1c[nH]c2cc(N)ccc12 + O[N+](=O)[O-] → NCc1c[nH]c2cc(N)cc([N+](=O)[O-])c12 + O: -29.2 | -27.0 | 19.8
- NCc1c[nH]c2cc(N)ccc12 + ClCl → Nc1ccc2c(C(N)Cl)c[nH]c2c1 + Cl: -35.5 | -34.4 | 25.2
- NCc1c[nH]c2cc(N)ccc12 + ClCl → NCc1c[nH]c2cc(N)c(Cl)cc12 + Cl: -30.3 | -29.6 | 21.7